Heats of reaction (computed, gas phase, 298.15 K, from a machine-learned potential, ±0.6 kcal/mol):

reaction	reaction enthalpy (kcal/mol)	ΔG (kcal/mol)
CSCC(C)F + chlorine, ClCl = CC(F)CSCCl + hydrogen chloride, Cl	-27.9	-26.9
CSCC(C)F + chlorine, ClCl = CSCC(F)CCl + hydrogen chloride, Cl	-27.0	-26.1
CSCC(C)N(C)C + hydrogen peroxide, OO = CC(CS(C)=O)N(C)C + water, O	-53.4	-51.7
CSCC(C)N(C)C + chlorine, ClCl = CSC(Cl)C(C)N(C)C + hydrogen chloride, Cl	-28.7	-27.7